**Tautomers (computed, isolated molecules, 298.15 K, ±0.014 to 0.04 eV)**

tautomer A	tautomer B	ΔH (A to B) (eV)	ΔG (A to B) (eV)	B at equilibrium (%)
CC(=O)C=C(O)C=O	CC(O)=CC(=O)C=O	0.015	0.024	28
CC(=O)C=C(O)C=O	C=C(O)C=C(O)C=O	0.496	0.527	<1
CC(=O)C=C(O)C=O	CC(=O)CC(=O)C=O	0.201	0.158	<1
CC(=O)C=C(O)C=O	C=C(O)CC(=O)C=O	0.718	0.723	<1
O=NC(Cc1ccc(C(F)(F)F)cc1)C(=O)O	O=C(O)C(Cc1ccc(C(F)(F)F)cc1)=NO	-0.823	-0.786	>99
O=[N+]([O-])C=CC[SiH3]	[O-][N+](O)=C=CC[SiH3]	1.832	1.801	<1
CCc1cc2ccc(OC(C)=O)cc2o1	C=C(O)Oc1ccc2cc(CC)oc2c1	1.050	1.067	<1
CCCOC(=O)C(N)C1CC1	CCCOC(O)C(=N)C1CC1	0.763	0.771	<1
CCCOC(=O)C(N)C1CC1	CCCOC(O)C(N)=C1CC1	1.348	1.341	<1
CCCOC(=O)C(N)C1CC1	CCCOC(O)=C(N)C1CC1	1.089	1.092	<1
ONc1c(CC2CCc3n[nH]nc3O2)ccc2c1CCCC2	ONc1c(CC2CCc3nn[nH]c3O2)ccc2c1CCCC2	0.270	0.230	<1
ONc1c(CC2CCc3n[nH]nc3O2)ccc2c1CCCC2	ONc1c(CC2CCc3[nH]nnc3O2)ccc2c1CCCC2	0.264	0.233	<1